## Isomers of C9H7NO2, computed (gas phase, 298.15 K, from a machine-learned potential, ±0.5 kcal/mol)

isomer,enthalpy above the lowest of these (kcal/mol)
COC(=O)c1ccccc1C#N,0.0
N#CCC(=O)Oc1ccccc1,3.9
C=C=Cc1ccc([N+](=O)[O-])cc1,93.2